# Computed geometry of C#Cc1ccnc2ccsc12, C9H5NS (isolated molecules, Å, at the energy minimum)

16
C#Cc1ccnc2ccsc12 C9H5NS
C 1.046 0.430 -0.195
H -3.235 -0.967 0.792
H 4.174 -0.494 -1.931
C -2.256 -1.061 0.351
C 0.891 1.628 0.492
C -1.830 -2.125 -0.373
C 3.276 -0.225 -1.432
C 2.260 0.086 -0.861
S -0.204 -1.974 -0.948
H -0.437 2.846 1.662
C -1.241 -0.055 0.468
H 1.705 2.335 0.536
C -0.324 1.912 1.127
H -2.386 -3.015 -0.615
C -0.059 -0.428 -0.202
N -1.380 1.107 1.130

Rotational constants (GHz): 1.426, 1.109, 0.624